Relaxed molecules, calculated positions (Å). Atoms in the order of the SMILES, hydrogens last

C=C[C@H](Oc1ccccc1)S/C=C/C#N:

C1: at (2.277, 2.114, 1.241)
C2: at (1.081, 2.481, 0.786)
C3: at (-0.046, 1.538, 0.520)
O4: at (0.343, 0.245, 0.874)
C5: at (-0.609, -0.742, 0.961)
C6: at (-1.980, -0.530, 0.900)
C7: at (-2.841, -1.618, 1.034)
C8: at (-2.346, -2.900, 1.219)
C9: at (-0.969, -3.099, 1.270)
C10: at (-0.100, -2.027, 1.140)
S11: at (-0.582, 1.650, -1.238)
C12: at (0.897, 1.153, -1.995)
C13: at (0.977, 0.826, -3.293)
C14: at (2.226, 0.464, -3.879)
N15: at (3.234, 0.165, -4.368)
H16: at (2.502, 1.082, 1.464)
H17: at (3.049, 2.852, 1.405)
H18: at (0.861, 3.517, 0.564)
H19: at (-0.935, 1.860, 1.069)
H20: at (-2.395, 0.454, 0.743)
H21: at (-3.908, -1.450, 0.987)
H22: at (-3.023, -3.736, 1.318)
H23: at (-0.569, -4.093, 1.408)
H24: at (0.970, -2.163, 1.173)
H25: at (1.776, 1.137, -1.363)
H26: at (0.112, 0.820, -3.940)

C=CCOC(=S)CC=O:

C1: at (3.352, 0.082, -0.486)
C2: at (2.309, 0.774, -0.031)
C3: at (1.212, 0.147, 0.755)
O4: at (-0.023, 0.418, 0.059)
C5: at (-1.151, -0.010, 0.613)
S6: at (-1.279, -0.839, 2.013)
C7: at (-2.325, 0.324, -0.261)
C8: at (-2.929, -0.937, -0.857)
O9: at (-3.237, -1.032, -2.016)
H10: at (3.428, -0.985, -0.326)
H11: at (4.155, 0.565, -1.023)
H12: at (2.238, 1.840, -0.201)
H13: at (1.128, 0.566, 1.759)
H14: at (1.338, -0.930, 0.847)
H15: at (-3.096, 0.779, 0.363)
H16: at (-2.046, 1.000, -1.065)
H17: at (-3.076, -1.764, -0.144)

Br/C=C/[C@H]1C[C@H]1C1CCC1:

Br1: at (-1.826, 0.726, 4.009)
C2: at (-1.954, -0.025, 2.284)
C3: at (-1.076, -0.911, 1.828)
C4: at (-1.131, -1.507, 0.474)
C5: at (-1.842, -0.843, -0.671)
C6: at (-0.339, -0.903, -0.668)
C7: at (0.457, 0.346, -0.466)
C8: at (0.960, 1.117, -1.708)
C9: at (2.261, 1.420, -0.934)
C10: at (1.930, 0.228, -0.010)
H11: at (-2.801, 0.339, 1.722)
H12: at (-0.266, -1.229, 2.474)
H13: at (-1.158, -2.590, 0.476)
H14: at (-2.390, -1.471, -1.357)
H15: at (-2.283, 0.128, -0.496)
H16: at (0.115, -1.622, -1.340)
H17: at (-0.076, 1.027, 0.200)
H18: at (0.364, 1.952, -2.069)
H19: at (1.147, 0.429, -2.534)
H20: at (2.189, 2.365, -0.398)
H21: at (3.199, 1.394, -1.484)
H22: at (2.373, -0.695, -0.385)
H23: at (2.143, 0.321, 1.053)